Conformers, computed (isolated molecules, atoms numbered as in the SMILES, hydrogens last, ±0.1 kcal/mol)

C=C[C@H](N/C=C/Br)c1ccco1

| conformer | shape | relative energy (kcal/mol) |
| --- | --- | --- |
| 1 | C1-C2-C3-N4 117°; C2-C3-N4-C5 168°; C3-N4-C5-C6 -8°; C2-C3-C8-C9 100° | 0.00 |
| 2 | C1-C2-C3-N4 -13°; C2-C3-N4-C5 170°; C3-N4-C5-C6 -13°; C2-C3-C8-C9 -112° | 0.30 |
| 3 | C1-C2-C3-N4 -14°; C2-C3-N4-C5 167°; C3-N4-C5-C6 -8°; C2-C3-C8-C9 117° | 0.61 |
| 4 | C1-C2-C3-N4 6°; C2-C3-N4-C5 71°; C3-N4-C5-C6 6°; C2-C3-C8-C9 -109° | 0.70 |

C=C[C@H](N/C=C/C#CC)C(C)=O

| conformer | shape | relative energy (kcal/mol) |
| --- | --- | --- |
| 1 | C1-C2-C3-N4 9°; C2-C3-N4-C5 84°; C3-N4-C5-C6 -17°; C2-C3-C10-C11 -51°; hydrogen bond N4-H···O12 2.10 Å | 0.00 |
| 2 | C1-C2-C3-N4 -130°; C2-C3-N4-C5 168°; C3-N4-C5-C6 13°; C2-C3-C10-C11 84° | 2.06 |
| 3 | C1-C2-C3-N4 -125°; C2-C3-N4-C5 53°; C3-N4-C5-C6 -158°; C2-C3-C10-C11 -78° | 2.31 |
| 4 | C1-C2-C3-N4 -124°; C2-C3-N4-C5 53°; C3-N4-C5-C6 -159°; C2-C3-C10-C11 -78° | 2.31 |

C=C[C@H](N/C=C/C#CC)C(C)C

| conformer | shape | relative energy (kcal/mol) |
| --- | --- | --- |
| 1 | C1-C2-C3-N4 -3°; C2-C3-N4-C5 79°; C3-N4-C5-C6 -153°; C2-C3-C10-C11 69° | 0.00 |
| 2 | C1-C2-C3-N4 -137°; C2-C3-N4-C5 79°; C3-N4-C5-C6 -14°; C2-C3-C10-C11 55° | 0.03 |
| 3 | C1-C2-C3-N4 -117°; C2-C3-N4-C5 71°; C3-N4-C5-C6 13°; C2-C3-C10-C11 -176° | 0.06 |
| 4 | C1-C2-C3-N4 -12°; C2-C3-N4-C5 163°; C3-N4-C5-C6 -12°; C2-C3-C10-C11 57° | 0.21 |
| 5 | C1-C2-C3-N4 -126°; C2-C3-N4-C5 70°; C3-N4-C5-C6 11°; C2-C3-C10-C11 -169° | 0.63 |

C=C[C@H](N/C=C\C#CC)C(C)C

| conformer | shape | relative energy (kcal/mol) |
| --- | --- | --- |
| 1 | C1-C2-C3-N4 0°; C2-C3-N4-C5 78°; C3-N4-C5-C6 -151°; C2-C3-C10-C11 -166° | 0.00 |
| 2 | C1-C2-C3-N4 1°; C2-C3-N4-C5 77°; C3-N4-C5-C6 -151°; C2-C3-C10-C11 -167° | 0.01 |
| 3 | C1-C2-C3-N4 9°; C2-C3-N4-C5 71°; C3-N4-C5-C6 -152°; C2-C3-C10-C11 -51° | 0.83 |
| 4 | C1-C2-C3-N4 -113°; C2-C3-N4-C5 68°; C3-N4-C5-C6 -153°; C2-C3-C10-C11 -55° | 1.11 |
| 5 | C1-C2-C3-N4 -122°; C2-C3-N4-C5 70°; C3-N4-C5-C6 -152°; C2-C3-C10-C11 66° | 1.58 |

C=C[C@H](N/C=C/C#CC)C(F)(F)F

| conformer | shape | relative energy (kcal/mol) |
| --- | --- | --- |
| 1 | C1-C2-C3-N4 -8°; C2-C3-N4-C5 84°; C3-N4-C5-C6 -153°; C2-C3-C10-F11 -171° | 0.00 |
| 2 | C1-C2-C3-N4 -119°; C2-C3-N4-C5 74°; C3-N4-C5-C6 12°; C2-C3-C10-F11 -173° | 0.14 |
| 3 | C1-C2-C3-N4 -116°; C2-C3-N4-C5 73°; C3-N4-C5-C6 -148°; C2-C3-C10-F11 -53° | 0.73 |
| 4 | C1-C2-C3-N4 -18°; C2-C3-N4-C5 -65°; C3-N4-C5-C6 -152°; C2-C3-C10-F11 -61° | 0.79 |
| 5 | C1-C2-C3-N4 120°; C2-C3-N4-C5 157°; C3-N4-C5-C6 155°; C2-C3-C10-F11 64° | 1.29 |

C=C[C@H](N/C=C\C#CC)C(F)(F)F

| conformer | shape | relative energy (kcal/mol) |
| --- | --- | --- |
| 1 | C1-C2-C3-N4 -3°; C2-C3-N4-C5 81°; C3-N4-C5-C6 -149°; C2-C3-C10-F11 -51° | 0.00 |
| 2 | C1-C2-C3-N4 -12°; C2-C3-N4-C5 157°; C3-N4-C5-C6 158°; C2-C3-C10-F11 -176° | 0.12 |
| 3 | C1-C2-C3-N4 -18°; C2-C3-N4-C5 -65°; C3-N4-C5-C6 -157°; C2-C3-C10-F11 -179° | 1.17 |
| 4 | C1-C2-C3-N4 -126°; C2-C3-N4-C5 161°; C3-N4-C5-C6 159°; C2-C3-C10-F11 -59° | 1.35 |
| 5 | C1-C2-C3-N4 120°; C2-C3-N4-C5 156°; C3-N4-C5-C6 159°; C2-C3-C10-F11 -177° | 1.78 |